# Calculated geometry (isolated molecules, Å, at the energy minimum)

21
C7H13N
C 2.0806 -1.5493 0.9983
H 0.9992 -3.2447 1.7848
H 2.3815 -1.1897 1.9862
C -2.0474 1.7627 -1.6069
H 2.8074 0.2687 -0.0338
H -0.4850 -0.2248 -2.1489
H -1.4318 2.6383 -1.8517
C -1.1436 1.5547 0.6218
H 0.5422 -2.7984 0.1374
H -0.0076 -1.8241 1.4912
H -2.9997 2.1083 -1.2086
C 0.8272 -0.0359 -0.5469
H 2.9169 -2.1524 0.6353
C 0.8319 -2.4058 1.1112
H -2.2380 1.2075 -2.5232
N -1.4086 0.8925 -0.6366
H -0.3726 2.3312 0.5251
C 1.9277 -0.3570 0.0880
C -0.3183 0.1818 -1.1583
H -2.0631 2.0106 0.9833
H -0.7991 0.8257 1.3523
SMILES: CCC=C=CN(C)C